A relaxed molecule, calculated positions (bohr). Atoms in the order of the SMILES, hydrogens last

C=C[C@H](O/C=C\C(N)=O)C(C)=O:

{"atoms": ["C", "C", "C", "O", "C", "C", "C", "N", "O", "C", "C", "O", "H", "H", "H", "H", "H", "H", "H", "H", "H", "H", "H"],
 "positions": [[-2.909, -3.765, -2.571], [-2.372, -3.995, -0.127], [-1.528, -1.871, 1.543], [-1.25, 0.364, 0.088], [-1.215, 2.544, 1.449], [-0.263, 4.717, 0.587], [1.006, 5.224, -1.859], [1.32, 3.243, -3.462], [1.76, 7.343, -2.358], [0.953, -2.645, 2.833], [3.373, -1.77, 1.645], [0.848, -3.982, 4.682], [-3.503, -5.387, -3.657], [-2.805, -1.963, -3.524], [-2.507, -5.802, 0.821], [-2.917, -1.57, 3.046], [-2.073, 2.424, 3.307], [-0.418, 6.352, 1.794], [0.548, 1.552, -3.091], [2.078, 3.612, -5.159], [4.957, -2.633, 2.622], [3.394, -2.279, -0.35], [3.516, 0.283, 1.744]]}

C3 [C@H]: H16, O4, C10 anticlockwise seen from C2
C5=C6 Z: O4 and C7 on the same side